Bonds broken and formed, computed (isolated molecules, 298.15 K, bond dissociation enthalpies in kJ/mol, from a machine-learned potential, ±3 kJ/mol):

N#CCCSSCc1ccc(F)cc1 + bromine, BrBr → N#CCCSSCBr + Fc1ccc(Br)cc1; broken C-C in N#CCCSSCc1ccc(F)cc1 417.5, Br-Br in bromine, BrBr 192.5; formed C-Br in N#CCCSSCBr 266.3, C-Br in Fc1ccc(Br)cc1 343.9; ΔH 610.0 - 610.2 = -0.2 kJ/mol